## Bond dissociation enthalpy by substituent (calculated, isolated molecules, 298.15 K, machine-learned potential, ±2 kJ/mol)

substituent,molecule,product,bond dissociation enthalpy (kJ/mol)
benzyl,CC(=O)OCOC(=O)C(O)Cc1ccccc1,CC(=O)O[CH]OC(=O)C(O)Cc1ccccc1 + [H],421
methoxy,COC(O)C(=O)OCOC(C)=O,COC(O)C(=O)O[CH]OC(C)=O + [H],423
acetyl,CC(=O)OCOC(=O)C(O)C(C)=O,CC(=O)O[CH]OC(=O)C(O)C(C)=O + [H],423
H,CC(=O)OCOC(=O)CO,CC(=O)O[CH]OC(=O)CO + [H],423
fluoro,CC(=O)OCOC(=O)C(O)F,CC(=O)O[CH]OC(=O)C(O)F + [H],423
chloro,CC(=O)OCOC(=O)C(O)Cl,CC(=O)O[CH]OC(=O)C(O)Cl + [H],424
ethynyl,C#CC(O)C(=O)OCOC(C)=O,C#CC(O)C(=O)O[CH]OC(C)=O + [H],425
hydroxy,CC(=O)OCOC(=O)C(O)O,CC(=O)O[CH]OC(=O)C(O)O + [H],426
carbamoyl,CC(=O)OCOC(=O)C(O)C(N)=O,CC(=O)O[CH]OC(=O)C(O)C(N)=O + [H],426
aminomethyl,CC(=O)OCOC(=O)C(O)CN,CC(=O)O[CH]OC(=O)C(O)CN + [H],429
phenyl,CC(=O)OCOC(=O)C(O)c1ccccc1,CC(=O)O[CH]OC(=O)C(O)c1ccccc1 + [H],431
nitro,CC(=O)OCOC(=O)C(O)[N+](=O)[O-],CC(=O)O[CH]OC(=O)C(O)[N+](=O)[O-] + [H],432

substituent,molecule,product,bond dissociation enthalpy (kJ/mol)
dimethylamino,CC(=O)Nc1cccc2cc(N(C)C)[nH]c12,CC(=O)Nc1c[c]cc2cc(N(C)C)[nH]c12 + [H],473
amino,CC(=O)Nc1cccc2cc(N)[nH]c12,CC(=O)Nc1c[c]cc2cc(N)[nH]c12 + [H],473
aminomethyl,CC(=O)Nc1cccc2cc(CN)[nH]c12,CC(=O)Nc1c[c]cc2cc(CN)[nH]c12 + [H],474
tert-butyl,CC(=O)Nc1cccc2cc(C(C)(C)C)[nH]c12,CC(=O)Nc1c[c]cc2cc(C(C)(C)C)[nH]c12 + [H],474
acetoxy,CC(=O)Nc1cccc2cc(OC(C)=O)[nH]c12,CC(=O)Nc1c[c]cc2cc(OC(C)=O)[nH]c12 + [H],474
H,CC(=O)Nc1cccc2cc[nH]c12,CC(=O)Nc1c[c]cc2cc[nH]c12 + [H],474
hydroxymethyl,CC(=O)Nc1cccc2cc(CO)[nH]c12,CC(=O)Nc1c[c]cc2cc(CO)[nH]c12 + [H],474
bromo,CC(=O)Nc1cccc2cc(Br)[nH]c12,CC(=O)Nc1c[c]cc2cc(Br)[nH]c12 + [H],474
acetyl,CC(=O)Nc1cccc2cc(C(C)=O)[nH]c12,CC(=O)Nc1c[c]cc2cc(C(C)=O)[nH]c12 + [H],475
formyl,CC(=O)Nc1cccc2cc(C=O)[nH]c12,CC(=O)Nc1c[c]cc2cc(C=O)[nH]c12 + [H],475
trifluoromethyl,CC(=O)Nc1cccc2cc(C(F)(F)F)[nH]c12,CC(=O)Nc1c[c]cc2cc(C(F)(F)F)[nH]c12 + [H],475
cyano,CC(=O)Nc1cccc2cc(C#N)[nH]c12,CC(=O)Nc1c[c]cc2cc(C#N)[nH]c12 + [H],475

substituent,molecule,product,bond dissociation enthalpy (kJ/mol)
2-thienyl,C#CCC(C)OC(=O)Cc1cccs1,C#C[CH]C(C)OC(=O)Cc1cccs1 + [H],377
acetoxy,C#CCC(C)OC(=O)COC(C)=O,C#C[CH]C(C)OC(=O)COC(C)=O + [H],378
methylthio,C#CCC(C)OC(=O)CSC,C#C[CH]C(C)OC(=O)CSC + [H],378
H,C#CCC(C)OC(C)=O,C#C[CH]C(C)OC(C)=O + [H],378
formyl,C#CCC(C)OC(=O)CC=O,C#C[CH]C(C)OC(=O)CC=O + [H],378
dihydroxyboryl,C#CCC(C)OC(=O)CB(O)O,C#C[CH]C(C)OC(=O)CB(O)O + [H],386